**Electron affinities of radicals, computed (isolated molecules, 298.15 K, ±0.02 eV)**

radical	anion	electron affinity (eV)
COC(=O)[C]1CCC(C2CC2)CC1	COC(=O)[C-]1CCC(C2CC2)CC1	1.475
COC(=O)[C]1CCC(Cl)CC1	COC(=O)[C-]1CCC(Cl)CC1	1.744
COC(=O)[C]1CCC(F)CC1	COC(=O)[C-]1CCC(F)CC1	1.670
COC(=O)[C]1CCC(N(C)C)CC1	COC(=O)[C-]1CCC(N(C)C)CC1	1.496